Effects of one substituent, calculated (isolated molecules, 298.15 K, machine-learned potential, ±0.4 kcal/mol)

Bond dissociation enthalpy:

substituent: molecule, product, bond dissociation enthalpy (kcal/mol)
- cyano: N#CCSCCl, N#C[CH]SCCl + [H], 87.3
- carboxy: O=C(O)CSCCl, O=C(O)[CH]SCCl + [H], 87.9
- methoxycarbonyl: COC(=O)CSCCl, COC(=O)[CH]SCCl + [H], 88.2
- dimethylamino: CN(C)CSCCl, CN(C)[CH]SCCl + [H], 89.5
- carbamoyl: NC(=O)CSCCl, NC(=O)[CH]SCCl + [H], 90.2
- mercapto: SCSCCl, S[CH]SCCl + [H], 91.8
- hydroxy: OCSCCl, O[CH]SCCl + [H], 92.3
- methoxy: COCSCCl, CO[CH]SCCl + [H], 94.0
- aminomethyl: NCCSCCl, NC[CH]SCCl + [H], 94.1
- methyl: CCSCCl, C[CH]SCCl + [H], 94.1
- bromo: ClCSCBr, ClCS[CH]Br + [H], 94.8
- benzyl: ClCSCCc1ccccc1, ClCS[CH]Cc1ccccc1 + [H], 95.6

Diels-Alder reaction with 1,3-butadiene with C=CC=C:

substituent: molecule, product, reaction enthalpy (kcal/mol)
- trifluoromethoxy: C=CC(OC(C)=N)OC(F)(F)F, CC(=N)OC(OC(F)(F)F)C1CC=CCC1, -42.8
- acetamido: C=CC(NC(C)=O)OC(C)=N, CC(=N)OC(NC(C)=O)C1CC=CCC1, -42.6
- carbamoyl: C=CC(OC(C)=N)C(N)=O, CC(=N)OC(C(N)=O)C1CC=CCC1, -42.1
- 2-thienyl: C=CC(OC(C)=N)c1cccs1, CC(=N)OC(c1cccs1)C1CC=CCC1, -42.0
- 4-cyanophenyl: C=CC(OC(C)=N)c1ccc(C#N)cc1, CC(=N)OC(c1ccc(C#N)cc1)C1CC=CCC1, -41.9
- 4-(trifluoromethyl)phenyl: C=CC(OC(C)=N)c1ccc(C(F)(F)F)cc1, CC(=N)OC(c1ccc(C(F)(F)F)cc1)C1CC=CCC1, -41.8
- methoxycarbonyl: C=CC(OC(C)=N)C(=O)OC, COC(=O)C(OC(C)=N)C1CC=CCC1, -41.7
- 4-methylphenyl: C=CC(OC(C)=N)c1ccc(C)cc1, CC(=N)OC(c1ccc(C)cc1)C1CC=CCC1, -41.6
- chloromethyl: C=CC(CCl)OC(C)=N, CC(=N)OC(CCl)C1CC=CCC1, -41.6
- trifluoromethyl: C=CC(OC(C)=N)C(F)(F)F, CC(=N)OC(C1CC=CCC1)C(F)(F)F, -40.7
- methylsulfonyl: C=CC(OC(C)=N)S(C)(=O)=O, CC(=N)OC(C1CC=CCC1)S(C)(=O)=O, -40.4
- isopropyl: C=CC(OC(C)=N)C(C)C, CC(=N)OC(C(C)C)C1CC=CCC1, -39.8

Exchange of bromine for amino with N:

- carboxy: CC(Br)CC(=O)O, CC(N)CC(=O)O + Br, 3.0
- formyl: CC(Br)CC=O, CC(N)CC=O + Br, 3.2
- methoxycarbonyl: COC(=O)CC(C)Br, COC(=O)CC(C)N + Br, 3.2
- hydroxymethyl: CC(Br)CCO, CC(N)CCO + Br, 3.4
- acetoxy: CC(=O)OCC(C)Br, CC(=O)OCC(C)N + Br, 3.8
- hydroxy: CC(Br)CO, CC(N)CO + Br, 4.3
- 2-hydroxyethyl: CC(Br)CCCO, CC(N)CCCO + Br, 4.5
- H: CC(C)Br, CC(C)N + Br, 5.3
- chloromethyl: CC(Br)CCCl, CC(N)CCCl + Br, 5.3
- cyclopropyl: CC(Br)CC1CC1, CC(N)CC1CC1 + Br, 5.4
- fluoromethyl: CC(Br)CCF, CC(N)CCF + Br, 5.4
- propargyl: C#CCCC(C)Br, C#CCCC(C)N + Br, 5.7